Bond strengths (calculated, gas phase, 298.15 K, from a machine-learned potential, ±2 kJ/mol)

**COC(=O)c1cc(SC)cc(C2CC2)c1**

bond: radicals formed; bond dissociation enthalpy (kJ/mol)
C-S: COC(=O)c1cc([S])cc(C2CC2)c1 + methyl radical, [CH3]; 283.8
C-S: COC(=O)c1c[c]cc(C2CC2)c1 + C[S]; 362.5
C-O: methyl radical, [CH3] + CSc1cc(C([O])=O)cc(C2CC2)c1; 364.8
C-H: [CH2]Sc1cc(C(=O)OC)cc(C2CC2)c1 + hydrogen atom, [H]; 394.8
C-H: COC(=O)c1cc(SC)cc([C]2CC2)c1 + hydrogen atom, [H]; 410.7
C-H: [CH2]OC(=O)c1cc(SC)cc(C2CC2)c1 + hydrogen atom, [H]; 413.9
C-O: methoxy radical, C[O] + CSc1cc([C]=O)cc(C2CC2)c1; 420.1
C-C: CO[C]=O + CSc1c[c]cc(C2CC2)c1; 451.0
C-H: COC(=O)c1cc(SC)cc(C2[CH]C2)c1 + hydrogen atom, [H]; 452.6
C-H: COC(=O)c1cc(SC)[c]c(C2CC2)c1 + hydrogen atom, [H]; 469.3
C-C: COC(=O)c1c[c]cc(SC)c1 + [CH]1CC1; 473.0
C-H: COC(=O)c1[c]c(C2CC2)cc(SC)c1 + hydrogen atom, [H]; 475.1
C-H: COC(=O)c1[c]c(SC)cc(C2CC2)c1 + hydrogen atom, [H]; 475.4

**Nc1ccc(C(F)(F)F)cc1**

N-H: [NH]c1ccc(C(F)(F)F)cc1 + hydrogen atom, [H]; 389.2
C-N: amino radical, [NH2] + FC(F)(F)c1cc[c]cc1; 441.8
C-C: Nc1cc[c]cc1 + F[C](F)F; 471.5
C-H: Nc1[c]cc(C(F)(F)F)cc1 + hydrogen atom, [H]; 476.2
C-H: Nc1c[c]c(C(F)(F)F)cc1 + hydrogen atom, [H]; 476.7
C-F: Nc1ccc([C](F)F)cc1 + fluorine atom, [F]; 502.2

**CCOC(=S)CC=O**

C-O: ethyl radical, [CH2]C + [O]C(=S)CC=O; 276.8
C-C: [CH2]C(=S)OCC + formyl radical, [CH]=O; 299.0
C-C: CCO[C]=S + [CH2]C=O; 338.0
C-H: CCOC(=S)[CH]C=O + hydrogen atom, [H]; 358.7
C-H: CCOC(=S)C[C]=O + hydrogen atom, [H]; 372.8
C-C: methyl radical, [CH3] + [CH2]OC(=S)CC=O; 380.3
C-O: CC[O] + O=CC[C]=S; 399.9
C-H: C[CH]OC(=S)CC=O + hydrogen atom, [H]; 409.4
C-H: [CH2]COC(=S)CC=O + hydrogen atom, [H]; 430.7

**CC(C=[N+]=[N-])CCS(C)(=O)=O**

C-C: C[CH]C=[N+]=[N-] + [CH2]CS(C)(=O)=O; 261.3
C-C: methyl radical, [CH3] + CS(=O)(=O)CC[CH]C=[N+]=[N-]; 266.7
C-H: C[C](C=[N+]=[N-])CCS(C)(=O)=O + hydrogen atom, [H]; 298.7
C-S: CC(C=[N+]=[N-])CC[S](=O)=O + methyl radical, [CH3]; 299.6
C-S: [CH2]CC(C)C=[N+]=[N-] + C[S](=O)=O; 306.0
C-C: C[CH]CCS(C)(=O)=O + [CH]=[N+]=[N-]; 359.1
C-C: [CH2]C(C)C=[N+]=[N-] + [CH2]S(C)(=O)=O; 393.6
C-H: CC([C]=[N+]=[N-])CCS(C)(=O)=O + hydrogen atom, [H]; 398.1
C-H: CC([CH]CS(C)(=O)=O)C=[N+]=[N-] + hydrogen atom, [H]; 412.7
C-H: CC(C=[N+]=[N-])C[CH]S(C)(=O)=O + hydrogen atom, [H]; 419.3
C-H: [CH2]C(C=[N+]=[N-])CCS(C)(=O)=O + hydrogen atom, [H]; 428.6
C-H: [CH2]S(=O)(=O)CCC(C)C=[N+]=[N-] + hydrogen atom, [H]; 438.3